Bond lengths and angles (calculated, isolated molecules, atoms numbered as in the SMILES, hydrogens last)

CC(C)c1ccc(-c2ccccc2)nc1:

bond: length (Å)
C1-C2: 1.527
C2-C3: 1.528
C2-C4: 1.508
C4:C5: 1.394
C5:C6: 1.384
C6:C7: 1.398
C7-C8: 1.481
C8:C9: 1.397
C9:C10: 1.388
C10:C11: 1.392
C11:C12: 1.390
C12:C13: 1.390
C7:N14: 1.338
N14:C15: 1.334
C15:C4: 1.392
C13:C8: 1.396
C1-H16: 1.089
C1-H17: 1.091
C1-H18: 1.090
C2-H19: 1.093
C3-H20: 1.089
C3-H21: 1.090
C3-H22: 1.091
C5-H23: 1.083
C6-H24: 1.080
C9-H25: 1.080
C10-H26: 1.081
C11-H27: 1.081
C12-H28: 1.081
C13-H29: 1.081
C15-H30: 1.085

angle: value (degrees)
C1-C2-C3: 110.7
C1-C2-C4: 111.4
C3-C2-C4: 111.2
C2-C4-C5: 122.4
C2-C4-C15: 121.2
C5-C4-C15: 116.4
C4-C5-C6: 119.7
C5-C6-C7: 119.4
C6-C7-C8: 121.5
C6-C7-N14: 121.6
C8-C7-N14: 116.9
C7-C8-C9: 119.9
C7-C8-C13: 121.2
C9-C8-C13: 118.9

CC(C)c1ccc(C#N)cn1:

bond: length (Å)
C1-C2: 1.527
C2-C3: 1.527
C2-C4: 1.507
C4:C5: 1.396
C5:C6: 1.384
C6:C7: 1.393
C7-C8: 1.432
C8#N9: 1.158
C7:C10: 1.396
C10:N11: 1.328
N11:C4: 1.340
C1-H12: 1.090
C1-H13: 1.089
C1-H14: 1.089
C2-H15: 1.092
C3-H16: 1.090
C3-H17: 1.089
C3-H18: 1.089
C5-H19: 1.080
C6-H20: 1.080
C10-H21: 1.082

angle: value (degrees)
C1-C2-C3: 110.8
C1-C2-C4: 110.3
C3-C2-C4: 110.2
C2-C4-C5: 121.5
C2-C4-N11: 116.4
C5-C4-N11: 122.1
C4-C5-C6: 119.6
C5-C6-C7: 118.2
C6-C7-C8: 121.3
C6-C7-C10: 118.5
C8-C7-C10: 120.2
C7-C8-N9: 179.9
C7-C10-N11: 123.2
C10-N11-C4: 118.4

CC(C)c1ccc(C(C)(C)C)cn1:

bond: length (Å)
C1-C2: 1.527
C2-C3: 1.526
C2-C4: 1.508
C4:C5: 1.389
C5:C6: 1.391
C6:C7: 1.390
C7-C8: 1.522
C8-C9: 1.526
C8-C10: 1.533
C8-C11: 1.533
C7:C12: 1.399
C12:N13: 1.330
N13:C4: 1.341
C1-H14: 1.090
C1-H15: 1.090
C1-H16: 1.089
C2-H17: 1.093
C3-H18: 1.090
C3-H19: 1.090
C3-H20: 1.089
C5-H21: 1.082
C6-H22: 1.080
C9-H23: 1.090
C9-H24: 1.090
C9-H25: 1.090
C10-H26: 1.091
C10-H27: 1.089
C10-H28: 1.090
C11-H29: 1.090
C11-H30: 1.091
C11-H31: 1.089
C12-H32: 1.084

angle: value (degrees)
C1-C2-C3: 110.7
C1-C2-C4: 110.5
C3-C2-C4: 110.5
C2-C4-C5: 121.9
C2-C4-N13: 116.6
C5-C4-N13: 121.4
C4-C5-C6: 119.6
C5-C6-C7: 119.8
C6-C7-C8: 124.0
C6-C7-C12: 115.9
C8-C7-C12: 120.1
C7-C8-C9: 111.8
C7-C8-C10: 109.4
C7-C8-C11: 109.4

CC(C)c1ccc(C(C)(C)C)nc1:

bond: length (Å)
C1-C2: 1.527
C2-C3: 1.528
C2-C4: 1.509
C4:C5: 1.387
C5:C6: 1.391
C6:C7: 1.392
C7-C8: 1.522
C8-C9: 1.525
C8-C10: 1.532
C8-C11: 1.531
C7:N12: 1.342
N12:C13: 1.330
C13:C4: 1.396
C1-H14: 1.090
C1-H15: 1.089
C1-H16: 1.090
C2-H17: 1.093
C3-H18: 1.089
C3-H19: 1.090
C3-H20: 1.091
C5-H21: 1.083
C6-H22: 1.079
C9-H23: 1.090
C9-H24: 1.091
C9-H25: 1.091
C10-H26: 1.088
C10-H27: 1.091
C10-H28: 1.091
C11-H29: 1.091
C11-H30: 1.091
C11-H31: 1.088
C13-H32: 1.085

angle: value (degrees)
C1-C2-C3: 110.8
C1-C2-C4: 111.7
C3-C2-C4: 111.2
C2-C4-C5: 122.1
C2-C4-C13: 121.7
C5-C4-C13: 116.2
C4-C5-C6: 120.0
C5-C6-C7: 119.4
C6-C7-C8: 123.6
C6-C7-N12: 121.1
C8-C7-N12: 115.3
C7-C8-C9: 112.2
C7-C8-C10: 108.3
C7-C8-C11: 108.7

CC(C)c1ccc(C(N)=O)cn1:

bond: length (Å)
C1-C2: 1.527
C2-C3: 1.527
C2-C4: 1.508
C4:C5: 1.394
C5:C6: 1.387
C6:C7: 1.390
C7-C8: 1.492
C8-N9: 1.367
C8=O10: 1.216
C7:C11: 1.395
C11:N12: 1.330
N12:C4: 1.341
C1-H13: 1.089
C1-H14: 1.090
C1-H15: 1.090
C2-H16: 1.093
C3-H17: 1.090
C3-H18: 1.089
C3-H19: 1.090
C5-H20: 1.081
C6-H21: 1.082
N9-H22: 1.002
N9-H23: 1.005
C11-H24: 1.082

angle: value (degrees)
C1-C2-C3: 110.8
C1-C2-C4: 110.5
C3-C2-C4: 110.2
C2-C4-C5: 121.6
C2-C4-N12: 116.4
C5-C4-N12: 122.0
C4-C5-C6: 119.4
C5-C6-C7: 118.8
C6-C7-C8: 124.2
C6-C7-C11: 117.7
C8-C7-C11: 118.0
C7-C8-N9: 116.0
C7-C8-O10: 121.9
N9-C8-O10: 122.1

CC(C)c1ccc(C2CC2)nc1:

bond: length (Å)
C1-C2: 1.528
C2-C3: 1.528
C2-C4: 1.508
C4:C5: 1.394
C5:C6: 1.385
C6:C7: 1.397
C7-C8: 1.480
C8-C9: 1.509
C9-C10: 1.493
C7:N11: 1.336
N11:C12: 1.335
C12:C4: 1.391
C10-C8: 1.509
C1-H13: 1.090
C1-H14: 1.091
C1-H15: 1.089
C2-H16: 1.093
C3-H17: 1.090
C3-H18: 1.091
C3-H19: 1.089
C5-H20: 1.083
C6-H21: 1.081
C8-H22: 1.081
C9-H23: 1.079
C9-H24: 1.079
C10-H25: 1.079
C10-H26: 1.079
C12-H27: 1.085

angle: value (degrees)
C1-C2-C3: 110.6
C1-C2-C4: 111.3
C3-C2-C4: 111.4
C2-C4-C5: 122.4
C2-C4-C12: 121.2
C5-C4-C12: 116.4
C4-C5-C6: 119.6
C5-C6-C7: 119.4
C6-C7-C8: 120.7
C6-C7-N11: 121.7
C8-C7-N11: 117.5
C7-C8-C9: 119.0
C7-C8-C10: 119.0
C9-C8-C10: 59.3